Computed proton affinities (isolated molecules, 298.15 K, from a machine-learned potential, ±2 kJ/mol)

CSc1cc(N(C)C)nc(CO)n1

{"ion_formed": "CSc1cc(N(C)C)nc(CO)[nH+]1", "atom": "N", "proton_affinity_kj_per_mol": 993.9}
{"ion_formed": "CSc1cc(N(C)C)[nH+]c(CO)n1", "atom": "N", "proton_affinity_kj_per_mol": 977.6}
{"ion_formed": "CSc1cc([NH+](C)C)nc(CO)n1", "atom": "N", "proton_affinity_kj_per_mol": 900.0}
{"ion_formed": "C[SH+]c1cc(N(C)C)nc(CO)n1", "atom": "S", "proton_affinity_kj_per_mol": 833.0}

CSc1nc(C#N)cc(C(N)=O)n1

{"ion_formed": "CSc1nc(C#N)cc(C(N)=O)[nH+]1", "atom": "N", "proton_affinity_kj_per_mol": 868.2}
{"ion_formed": "CSc1nc(C(N)=O)cc(C#N)[nH+]1", "atom": "N", "proton_affinity_kj_per_mol": 851.0}
{"ion_formed": "CSc1nc(C#N)cc(C(N)=[OH+])n1", "atom": "O", "proton_affinity_kj_per_mol": 846.2}
{"ion_formed": "CSc1nc(C#[NH+])cc(C(N)=O)n1", "atom": "N", "proton_affinity_kj_per_mol": 776.1}
{"ion_formed": "C[SH+]c1nc(C#N)cc(C(N)=O)n1", "atom": "S", "proton_affinity_kj_per_mol": 766.4}

CSc1nc(C#N)cc(OC(C)=O)n1

{"ion_formed": "CSc1nc(C#N)cc(OC(C)=O)[nH+]1", "atom": "N", "proton_affinity_kj_per_mol": 889.4}
{"ion_formed": "CSc1nc(OC(C)=O)cc(C#N)[nH+]1", "atom": "N", "proton_affinity_kj_per_mol": 882.7}
{"ion_formed": "C[SH+]c1nc(C#N)cc(OC(C)=O)n1", "atom": "S", "proton_affinity_kj_per_mol": 788.3}
{"ion_formed": "CSc1nc(C#[NH+])cc(OC(C)=O)n1", "atom": "N", "proton_affinity_kj_per_mol": 787.7}

CSc1nc(C#N)cc(S(C)(=O)=O)n1

{"ion_formed": "CSc1nc(C#N)cc(S(C)(=O)=O)[nH+]1", "atom": "N", "proton_affinity_kj_per_mol": 852.4}
{"ion_formed": "CSc1nc(S(C)(=O)=O)cc(C#N)[nH+]1", "atom": "N", "proton_affinity_kj_per_mol": 837.6}
{"ion_formed": "CSc1nc(C#N)cc(S(C)(=O)=[OH+])n1", "atom": "O", "proton_affinity_kj_per_mol": 795.5}
{"ion_formed": "CSc1nc(C#[NH+])cc(S(C)(=O)=O)n1", "atom": "N", "proton_affinity_kj_per_mol": 763.8}
{"ion_formed": "C[SH+]c1nc(C#N)cc(S(C)(=O)=O)n1", "atom": "S", "proton_affinity_kj_per_mol": 757.5}

CSc1nc(C(=O)O)cc(C(C)C)n1

{"ion_formed": "CSc1nc(C(C)C)cc(C(=O)O)[nH+]1", "atom": "N", "proton_affinity_kj_per_mol": 922.7}
{"ion_formed": "CSc1nc(C(=O)O)cc(C(C)C)[nH+]1", "atom": "N", "proton_affinity_kj_per_mol": 910.1}
{"ion_formed": "CSc1nc(C(O)=[OH+])cc(C(C)C)n1", "atom": "O", "proton_affinity_kj_per_mol": 839.1}
{"ion_formed": "C[SH+]c1nc(C(=O)O)cc(C(C)C)n1", "atom": "S", "proton_affinity_kj_per_mol": 806.4}

CSc1nc(CO)cc(-c2ccccc2)n1

{"ion_formed": "CSc1nc(-c2ccccc2)cc(CO)[nH+]1", "atom": "N", "proton_affinity_kj_per_mol": 959.1}
{"ion_formed": "CSc1nc(CO)cc(-c2ccccc2)[nH+]1", "atom": "N", "proton_affinity_kj_per_mol": 951.0}
{"ion_formed": "C[SH+]c1nc(CO)cc(-c2ccccc2)n1", "atom": "S", "proton_affinity_kj_per_mol": 837.2}